Reaction enthalpies from bond strengths, calculated (gas phase, 298.15 K, bond dissociation enthalpies in kJ/mol, ±2 kJ/mol):

O=CC1CCN(C=O)CC1 + OO → O=CN1CCC(C(=O)O)CC1 + O; broken C-H in O=CC1CCN(C=O)CC1 374.8, O-O in OO 209.5; formed C-O in O=CN1CCC(C(=O)O)CC1 458.2, H-O in O 496.4; ΔH 584.3 - 954.6 = -370.3 kJ/mol

O=CC1CCN(c2ccccc2)CC1 + N → NC1CCN(c2ccccc2)CC1 + C=O; broken C-C in O=CC1CCN(c2ccccc2)CC1 330.4, N-H in N 448.6; formed C-N in NC1CCN(c2ccccc2)CC1 363.3, C-H in C=O 368.5; ΔH 779.0 - 731.8 = 47.2 kJ/mol

O=CN1CCC(Br)CC1 + C → CC1CCN(C=O)CC1 + Br; broken C-Br in O=CN1CCC(Br)CC1 299.1, C-H in C 438.0; formed C-C in CC1CCN(C=O)CC1 375.0, Br-H in Br 364.7; ΔH 737.1 - 739.7 = -2.6 kJ/mol